# Reaction energies, calculated (gas phase, 298.15 K, ±3 kJ/mol)

reaction	type	ΔH (kJ/mol)	Gibbs energy of reaction (kJ/mol)
CC(=O)OCC=CCBr + O (water) = CC(=O)O (acetic acid) + OCC=CCBr	hydrolysis of the C(=O)-O bond	15	8
CC(=O)OCC=CCBr + C=CC=C (1,3-butadiene) = CC(=O)OCC1CC=CCC1CBr	Diels-Alder reaction with 1,3-butadiene	-173	-108
CC(=O)OCC=CCBr + BrBr (bromine) = CC(=O)OCC(Br)C(Br)CBr	addition of bromine to the C=C bond	-120	-67
CC(=O)OCC=CCBr + Cl (hydrogen chloride) = CC(=O)OCCC(Cl)CBr	addition of hydrogen chloride to the C=C bond	-69	-22
CC(=O)OCC=CCBr + Cl (hydrogen chloride) = CC(=O)OCC(Cl)CCBr	addition of hydrogen chloride to the C=C bond	-68	-21
CC(=O)OCC=CCBr + N (ammonia) = CC(=O)OCC=CCN + Br (hydrogen bromide)	exchange of bromine for amino	21	26
CC(=O)OCC=CCBr + O (water) = CC(=O)OCCC(O)CBr	addition of water to the C=C bond	-56	-6
CC(=O)OCC=CCBr + Br (hydrogen bromide) = CC(=O)OCCC(Br)CBr	addition of hydrogen bromide to the C=C bond	-74	-25
CC(=O)OCC=CCC(=O)O + C=CC=C (1,3-butadiene) = CC(=O)OCC1CC=CCC1CC(=O)O	Diels-Alder reaction with 1,3-butadiene	-169	-109
CC(=O)OCC=CCC(=O)O + ClCl (chlorine) = CC(=O)OCC=CC(Cl)C(=O)O + Cl (hydrogen chloride)	chlorination of a saturated carbon	-104	-106
CC(=O)OCC=CCC(=O)O + O (water) = CC(=O)OCCC(O)CC(=O)O	addition of water to the C=C bond	-58	-8
CC(=O)OCC=CCC(=O)O + O (water) = CC(=O)O (acetic acid) + O=C(O)CC=CCO	hydrolysis of the C(=O)-O bond	15	3
CC(=O)OCC=CCC(=O)O + CO (methanol) = COC(=O)CC=CCOC(C)=O + O (water)	esterification with methanol	-20	-20
CC(=O)OCC=CCC(=O)O + Cl (hydrogen chloride) = CC(=O)OCC(Cl)CCC(=O)O	addition of hydrogen chloride to the C=C bond	-70	-28
CC(=O)OCC=CCC(=O)O + BrBr (bromine) = CC(=O)OCC(Br)C(Br)CC(=O)O	addition of bromine to the C=C bond	-118	-70
CC(=O)OCC=CCC(=O)O + Br (hydrogen bromide) = CC(=O)OCCC(Br)CC(=O)O	addition of hydrogen bromide to the C=C bond	-77	-34
CC(=O)OCC=CCC(C)(C)C + O (water) = CC(=O)OCCC(O)CC(C)(C)C	addition of water to the C=C bond	-38	12
CC(=O)OCC=CCC(C)(C)C + C=CC=C (1,3-butadiene) = CC(=O)OCC1CC=CCC1CC(C)(C)C	Diels-Alder reaction with 1,3-butadiene	-156	-91
CC(=O)OCC=CCC(C)(C)C + C (methane) = CC(C)C (isobutane) + CCC=CCOC(C)=O	exchange of groups with methane	24	13
CC(=O)OCC=CCC(C)(C)C + Br (hydrogen bromide) = CC(=O)OCC(Br)CCC(C)(C)C	addition of hydrogen bromide to the C=C bond	-68	-22
CC(=O)OCC=CCC(C)(C)C + Br (hydrogen bromide) = CC(=O)OCCC(Br)CC(C)(C)C	addition of hydrogen bromide to the C=C bond	-66	-18
CC(=O)OCC=CCC(C)(C)C + C (methane) = C=CCC(C)(C)C + CCOC(C)=O (ethyl acetate)	exchange of groups with methane	18	6
CC(=O)OCC=CCC(C)(C)C + Cl (hydrogen chloride) = CC(=O)OCC(Cl)CCC(C)(C)C	addition of hydrogen chloride to the C=C bond	-60	-15
CC(=O)OCC=CCC(C)(C)C + BrBr (bromine) = CC(=O)OCC(Br)C(Br)CC(C)(C)C	addition of bromine to the C=C bond	-110	-58
CC(=O)OCC=CCC(C)C + C (methane) = CC(C)C (isobutane) + CC=CCOC(C)=O	exchange of groups with methane	12	4
CC(=O)OCC=CCC(C)C + O (water) = CC(=O)OCCC(O)CC(C)C	addition of water to the C=C bond	-44	4
CC(=O)OCC=CCC(C)C + ClCl (chlorine) = CC(C)CC=CCOC(=O)CCl + Cl (hydrogen chloride)	chlorination of a saturated carbon	-95	-90
CC(=O)OCC=CCC(C)C + Cl (hydrogen chloride) = CC(=O)OCCC(Cl)CC(C)C	addition of hydrogen chloride to the C=C bond	-65	-18
CC(=O)OCC=CCC(C)C + Br (hydrogen bromide) = CC(=O)OCC(Br)CCC(C)C	addition of hydrogen bromide to the C=C bond	-68	-23
CC(=O)OCC=CCC(C)C + C=CC=C (1,3-butadiene) = CC(=O)OCC1CC=CCC1CC(C)C	Diels-Alder reaction with 1,3-butadiene	-162	-97
CC(=O)OCC=CCC(C)C + O (water) = CC(=O)OCC(O)CCC(C)C	addition of water to the C=C bond	-42	9
CC(=O)OCC=CCC(C)C + Br (hydrogen bromide) = CC(=O)OCCC(Br)CC(C)C	addition of hydrogen bromide to the C=C bond	-77	-29
CC(=O)OCC=CCC1CC1 + [H][H] (hydrogen) = CC(=O)OCC=CCC(C)C	opening of the three-membered ring with hydrogen	-161	-126
CC(=O)OCC=CCC1CC1 + C (methane) = CC (ethane) + O=COCC=CCC1CC1	exchange of groups with methane	41	40
CC(=O)OCC=CCC1CC1 + [H][H] (hydrogen) = CC(=O)OCCCCC1CC1	hydrogenation of the C=C bond	-121	-85
CC(=O)OCC=CCC1CC1 + Br (hydrogen bromide) = CC(=O)OCCC(Br)CC1CC1	addition of hydrogen bromide to the C=C bond	-80	-32
CC(=O)OCC=CCC1CC1 + O (water) = CC(=O)OCCC(O)CC1CC1	addition of water to the C=C bond	-50	-1
CC(=O)OCC=CCC1CC1 + C (methane) = C=CCOC(C)=O + CCC1CC1 (ethylcyclopropane)	exchange of groups with methane	23	13
CC(=O)OCC=CCC1CC1 + Cl (hydrogen chloride) = CC(=O)OCCC(Cl)CC1CC1	addition of hydrogen chloride to the C=C bond	-69	-22
CC(=O)OCC=CCC1CC1 + C=CC=C (1,3-butadiene) = CC(=O)OCC1CC=CCC1CC1CC1	Diels-Alder reaction with 1,3-butadiene	-163	-99
CC(=O)OCC=CCC=O + ClCl (chlorine) = CC(=O)OC(Cl)C=CCC=O + Cl (hydrogen chloride)	chlorination of a saturated carbon	-125	-122
CC(=O)OCC=CCC=O + O (water) = CC(=O)OCC=CCC(O)O	hydration of the carbonyl group	-37	12
CC(=O)OCC=CCC=O + [H][H] (hydrogen) = CC(=O)OCCCCC=O	hydrogenation of the C=C bond	-125	-89
CC(=O)OCC=CCC=O + C=CC=C (1,3-butadiene) = CC(=O)OCC1CC=CCC1CC=O	Diels-Alder reaction with 1,3-butadiene	-169	-104
CC(=O)OCC=CCC=O + C#N (hydrogen cyanide) = CC(=O)OCC=CCC(O)C#N	addition of hydrogen cyanide to the carbonyl group	-61	-13
CC(=O)OCC=CCC=O + Br (hydrogen bromide) = CC(=O)OCC(Br)CCC=O	addition of hydrogen bromide to the C=C bond	-74	-28
CC(=O)OCC=CCC=O + Cl (hydrogen chloride) = CC(=O)OCCC(Cl)CC=O	addition of hydrogen chloride to the C=C bond	-67	-18
CC(=O)OCC=CCC=O + BrBr (bromine) = CC(=O)OCC(Br)C(Br)CC=O	addition of bromine to the C=C bond	-124	-71
CC(=O)OCC=CCOS(=O)(=O)O + Br (hydrogen bromide) = CC(=O)OCCC(Br)COS(=O)(=O)O	addition of hydrogen bromide to the C=C bond	-51	-11
CC(=O)OCC=CCOS(=O)(=O)O + O (water) = CC(=O)OCC=CCO + O=S(=O)(O)O	hydrolysis of the sulfonate or sulfate	35	27
CC(=O)OCC=CCOS(=O)(=O)O + Cl (hydrogen chloride) = CC(=O)OCC(Cl)CCOS(=O)(=O)O	addition of hydrogen chloride to the C=C bond	-72	-26
CC(=O)OCC=CCOS(=O)(=O)O + O (water) = CC(=O)OCC(O)CCOS(=O)(=O)O	addition of water to the C=C bond	-53	-3
CC(=O)OCC=CCOS(=O)(=O)O + Cl (hydrogen chloride) = CC(=O)OCCC(Cl)COS(=O)(=O)O	addition of hydrogen chloride to the C=C bond	-56	-8
CC(=O)OCC=CCOS(=O)(=O)O + C (methane) = CC=CCOC(C)=O + COS(=O)(=O)O	exchange of groups with methane	35	16
CC(=O)OCC=CCOS(=O)(=O)O + C=CC=C (1,3-butadiene) = CC(=O)OCC1CC=CCC1COS(=O)(=O)O	Diels-Alder reaction with 1,3-butadiene	-179	-114
CC(=O)OCC=CCOS(=O)(=O)O + ClCl (chlorine) = CC(=O)OC(Cl)C=CCOS(=O)(=O)O + Cl (hydrogen chloride)	chlorination of a saturated carbon	-112	-111
CC(=O)OCC=CCP(C)(C)=O + [H][H] (hydrogen) = CC(=O)OCCCCP(C)(C)=O	hydrogenation of the C=C bond	-114	-78
CC(=O)OCC=CCP(C)(C)=O + Br (hydrogen bromide) = CC(=O)OCC(Br)CCP(C)(C)=O	addition of hydrogen bromide to the C=C bond	-76	-26
CC(=O)OCC=CCP(C)(C)=O + C=CC=C (1,3-butadiene) = CC(=O)OCC1CC=CCC1CP(C)(C)=O	Diels-Alder reaction with 1,3-butadiene	-167	-99
CC(=O)OCC=CCP(C)(C)=O + O (water) = CC(=O)OCC(O)CCP(C)(C)=O	addition of water to the C=C bond	-53	-1
CC(=O)OCC=CCP(C)(C)=O + O (water) = CC(=O)OCCC(O)CP(C)(C)=O	addition of water to the C=C bond	-54	-5
CC(=O)OCC=CCP(C)(C)=O + Cl (hydrogen chloride) = CC(=O)OCC(Cl)CCP(C)(C)=O	addition of hydrogen chloride to the C=C bond	-59	-12
CC(=O)OCC=CCP(C)(C)=O + BrBr (bromine) = CC(=O)OCC(Br)C(Br)CP(C)(C)=O	addition of bromine to the C=C bond	-110	-58
CC(=O)OCC=CCP(C)(C)=O + Br (hydrogen bromide) = CC(=O)OCCC(Br)CP(C)(C)=O	addition of hydrogen bromide to the C=C bond	-63	-19